Distorted molecules: calculated positions (Å), displacements from the relaxed shape (Å), forces (eV/Å, ±0.009) and work on the way back, half of force times distance (eV); atoms in the order of the SMILES, hydrogens last

# CC(C)/C=N/N

atom x y z dx dy dz Fx Fy Fz work
C1 1.544 -0.150 0.980 -0.006 0.000 -0.002 0.937 0.553 0.321 0.003
C2 0.169 0.385 0.602 0.003 0.003 -0.019 0.186 -0.826 0.414 0.005
C3 -0.841 -0.070 1.633 0.028 -0.019 -0.024 -0.554 3.000 0.934 0.047
C4 -0.254 -0.151 -0.744 -0.017 -0.057 -0.006 0.474 2.990 0.410 0.090
N5 -0.513 0.731 -1.645 0.023 0.007 0.022 -0.197 -1.666 -0.762 0.016
N6 -0.963 0.161 -2.866 0.013 -0.015 -0.001 0.225 0.892 -0.586 0.005
H7 2.310 0.212 0.264 0.010 0.029 -0.002 -0.351 -0.290 0.414 0.006
H8 1.541 -1.236 0.971 -0.010 0.005 -0.023 0.072 -0.212 -0.060 0.000
H9 1.868 0.159 2.012 0.021 -0.033 0.039 -0.441 -0.152 -0.954 0.021
H10 0.204 1.466 0.603 0.008 -0.006 0.026 -0.102 0.184 -0.412 0.006
H11 -1.825 0.380 1.419 0.027 0.026 -0.001 0.275 -0.358 -0.011 0.001
H12 -0.921 -1.096 1.649 0.027 0.043 -0.039 -0.250 -2.359 0.111 0.056
H13 -0.580 0.295 2.654 0.005 0.003 0.002 0.020 -0.362 -0.681 0.001
H14 -0.302 -1.199 -0.895 -0.019 -0.021 0.008 -0.129 -1.094 -0.252 -0.012
H15 -0.563 -0.759 -3.065 0.010 -0.022 -0.014 -0.026 0.388 0.159 0.006
H16 -0.755 0.811 -3.645 -0.006 -0.004 -0.036 -0.138 -0.690 0.955 0.015

Sum of the work: 0.269 eV. Energy above the relaxed shape: 0.264 eV

# C=C/C=C(\O)COC(C)=O

atom x y z dx dy dz Fx Fy Fz work
C1 -0.488 1.108 -3.954 0.030 -0.019 0.012 -0.656 0.859 -4.983 0.048
C2 -0.753 1.067 -2.702 0.002 -0.051 -0.053 -2.226 0.988 5.141 0.164
C3 0.194 0.810 -1.653 -0.052 0.044 0.008 2.725 -1.431 -0.180 0.103
C4 0.012 0.778 -0.307 -0.008 0.023 0.029 0.220 0.127 -2.201 0.031
O5 -1.180 1.145 0.138 0.014 0.048 -0.029 -1.264 0.037 2.020 0.037
C6 1.060 0.434 0.664 -0.034 0.021 0.023 2.846 -1.681 -1.607 0.085
O7 0.920 -0.958 1.246 0.018 -0.080 -0.031 -0.604 2.872 -0.237 0.117
C8 0.049 -0.910 2.262 0.006 0.009 -0.036 1.415 -1.602 -0.233 -0.001
C9 0.107 -2.175 2.955 0.079 0.091 0.006 -3.857 -3.392 1.312 0.303
O10 -0.648 -0.005 2.594 -0.009 -0.027 -0.046 -0.890 1.711 -0.177 0.015
H11 -1.361 1.462 -4.649 -0.070 0.072 0.024 2.095 -0.921 0.995 0.095
H12 0.529 0.896 -4.352 0.074 0.026 0.011 -1.028 0.174 0.167 0.035
H13 -1.743 1.372 -2.256 -0.007 -0.008 0.018 0.804 -0.437 -1.037 0.010
H14 1.200 0.500 -2.042 -0.035 0.005 -0.035 -0.832 0.343 0.665 -0.004
H15 -1.198 0.923 1.098 -0.018 -0.021 -0.025 -0.270 0.320 -0.633 -0.007
H16 2.072 0.323 0.143 0.029 0.004 0.016 -1.561 0.280 0.485 0.018
H17 1.202 1.180 1.421 0.037 0.013 -0.003 -0.311 0.035 0.755 0.007
H18 -0.669 -2.195 3.818 -0.029 0.054 0.016 1.605 0.281 -1.212 0.025
H19 -0.327 -3.013 2.276 -0.017 -0.007 0.050 0.961 1.420 0.782 -0.006
H20 1.060 -2.510 3.281 0.026 0.031 0.025 0.829 0.021 0.178 -0.013

Sum of the work: 1.060 eV. Energy above the relaxed shape: 1.086 eV

# C=C[C@H]1C(=O)N[C@H]1c1ccccc1

atom x y z dx dy dz Fx Fy Fz work
C1 2.403 1.754 -0.125 0.040 -0.045 0.036 -1.282 3.305 -1.580 0.128
C2 1.614 1.027 0.667 -0.027 -0.061 -0.038 -0.438 -0.089 0.586 0.003
C3 0.225 1.500 1.234 -0.103 -0.029 -0.023 4.908 1.770 -1.340 0.263
C4 -0.454 2.730 0.400 -0.043 0.085 -0.100 -2.053 -14.057 4.122 0.759
O5 -0.218 3.782 0.254 -0.015 -0.020 0.006 1.801 11.732 -2.516 0.138
N6 -1.512 1.759 0.198 -0.062 -0.048 -0.005 -0.838 5.346 -2.385 0.096
C7 -0.960 0.758 0.913 -0.023 0.111 -0.015 0.005 -6.379 -0.086 0.353
C8 -0.637 -0.580 0.108 0.097 0.025 -0.022 -1.996 -1.460 5.910 0.180
C9 -0.728 -1.842 0.809 0.033 -0.004 0.028 0.274 -0.219 -1.062 0.010
C10 -0.478 -3.078 0.072 0.055 -0.063 -0.007 -1.124 1.938 3.647 0.105
C11 -0.234 -2.913 -1.233 0.048 0.058 0.054 0.389 -3.754 -5.510 0.248
C12 -0.283 -1.695 -2.001 -0.024 0.050 -0.056 1.060 -4.608 1.723 0.176
C13 -0.472 -0.665 -1.181 0.009 -0.097 0.059 0.159 7.030 -7.270 0.555
H14 3.368 1.396 -0.532 0.056 -0.036 -0.011 -0.735 0.375 0.485 0.030
H15 1.969 2.903 -0.517 -0.054 0.139 -0.003 1.564 -3.582 1.095 0.293
H16 2.038 0.072 1.038 0.032 -0.056 -0.015 -0.624 0.457 -0.215 0.021
H17 0.413 1.608 2.275 0.015 -0.132 -0.050 -0.223 0.670 0.949 0.070
H18 -2.416 2.038 -0.138 -0.069 0.049 0.077 -0.475 -0.774 0.011 0.002
H19 -1.417 0.384 1.819 0.097 -0.038 -0.008 -0.835 0.229 0.206 0.046
H20 -1.075 -1.900 1.850 -0.106 -0.026 0.007 0.396 0.191 -0.396 0.025
H21 -0.596 -4.058 0.607 -0.037 -0.093 0.011 0.322 1.116 -0.879 0.063
H22 -0.137 -3.961 -1.867 -0.026 -0.076 -0.029 -0.007 2.723 1.503 0.125
H23 -0.011 -1.738 -3.050 0.055 -0.032 -0.043 -0.437 0.469 0.254 0.025
H24 -0.535 0.393 -1.931 -0.078 0.009 -0.180 0.191 -2.429 2.751 0.266

Sum of the work: 3.980 eV. Energy above the relaxed shape: 4.168 eV

# O=C(CC(F)(F)F)O/N=C\[SiH3]

atom x y z dx dy dz Fx Fy Fz work
O1 0.655 0.383 2.064 -0.007 0.033 -0.039 2.630 1.694 4.549 0.070
C2 0.089 0.098 1.123 -0.014 0.076 0.020 -2.305 -2.001 -4.711 0.107
C3 -1.149 -0.763 1.041 0.005 0.044 0.019 1.507 -0.696 -1.580 0.027
C4 -1.628 -1.173 2.324 0.041 0.034 -0.058 -2.984 -0.946 4.359 0.204
F5 -0.735 -1.948 3.019 0.061 0.003 -0.039 -1.347 1.283 -0.845 0.023
F6 -2.051 -0.096 3.126 -0.060 0.061 -0.008 1.351 -1.718 -1.237 0.088
F7 -2.829 -1.925 2.230 -0.047 0.017 0.001 2.329 0.929 -0.258 0.047
O8 0.637 0.432 -0.111 -0.002 0.004 -0.019 0.186 0.445 0.098 0.000
N9 -0.079 0.015 -1.245 0.011 0.014 -0.007 1.081 0.796 -2.165 -0.019
C10 0.539 0.470 -2.341 0.037 0.033 -0.059 -2.219 -1.614 2.195 0.132
Si11 2.077 1.504 -2.325 -0.007 0.031 -0.048 0.814 -1.257 1.208 0.051
H12 -1.916 -0.292 0.507 0.017 -0.037 0.004 -1.103 0.765 -0.730 0.025
H13 -0.909 -1.677 0.469 0.059 0.032 0.025 -0.028 0.433 0.207 -0.009
H14 -0.012 0.103 -3.217 -0.002 -0.038 -0.026 0.371 0.324 0.228 0.009
H15 2.347 1.732 -3.697 -0.049 -0.025 -0.009 0.408 0.316 -1.056 0.009
H16 3.169 0.663 -1.643 0.002 -0.031 0.019 -0.655 0.669 -0.533 0.016
H17 1.811 2.713 -1.592 -0.030 -0.012 -0.045 -0.037 0.576 0.269 0.009

Sum of the work: 0.790 eV. Energy above the relaxed shape: 0.794 eV

# C=C[C@H](Cl)O/C=C\C(N)=O

atom x y z dx dy dz Fx Fy Fz work
C1 2.043 1.044 1.450 0.000 0.000 0.000 -0.027 -0.012 0.016 0.000
C2 1.227 0.314 2.205 0.000 0.000 0.000 0.022 0.012 -0.004 0.000
C3 -0.081 -0.222 1.734 0.000 0.000 0.000 -0.044 0.039 -0.049 0.000
Cl4 -0.168 -1.990 2.107 0.000 0.000 0.000 0.007 -0.026 0.014 0.000
O5 -0.231 -0.011 0.369 0.000 0.000 0.000 0.094 0.012 0.107 0.000
C6 -1.498 -0.176 -0.114 0.000 0.000 0.000 0.121 0.011 -0.328 0.000
C7 -1.779 -0.240 -1.416 0.000 0.000 0.000 -0.238 0.019 -1.267 0.000
C8 -0.905 -0.200 -2.711 -0.054 0.001 -0.137 7.158 -0.162 18.077 1.432
N9 0.483 -0.162 -2.312 0.000 0.000 0.000 -1.293 0.163 -1.843 0.000
O10 -1.294 -0.194 -3.710 0.000 0.000 0.000 -5.640 0.121 -15.073 0.000
H11 1.800 1.292 0.427 0.000 0.000 0.000 -0.004 -0.007 -0.004 0.000
H12 2.973 1.414 1.854 0.000 0.000 0.000 0.008 0.001 0.000 0.000
H13 1.469 0.075 3.231 0.000 0.000 0.000 0.002 0.003 -0.015 0.000
H14 -0.919 0.209 2.282 0.000 0.000 0.000 0.010 -0.012 0.002 0.000
H15 -2.274 -0.232 0.640 0.000 0.000 0.000 -0.008 -0.017 -0.019 0.000
H16 -2.818 -0.330 -1.691 0.000 0.000 0.000 -0.214 -0.012 0.249 0.000
H17 0.828 -0.323 -1.384 0.000 0.000 0.000 -0.347 -0.098 -0.002 0.000
H18 1.096 -0.267 -3.099 0.000 0.000 0.000 0.393 -0.033 0.139 0.000

Sum of the work: 1.432 eV. Energy above the relaxed shape: 1.245 eV

# CO[P@](C)(=O)OCCO

atom x y z dx dy dz Fx Fy Fz work
C1 -1.566 1.685 -0.560 0.092 -0.134 -0.056 -2.564 6.321 6.739 0.730
O2 -0.304 1.332 -0.727 0.026 0.006 0.007 1.408 -0.463 0.932 -0.020
P3 -0.159 -0.214 -0.805 -0.100 0.014 0.082 3.478 -0.600 -4.935 0.380
C4 0.508 -0.357 -2.617 0.025 0.124 -0.056 -0.665 -4.568 5.473 0.445
O5 -1.278 -1.066 -0.446 -0.077 -0.006 0.037 -0.828 -0.254 1.025 -0.052
O6 1.226 -0.360 -0.171 -0.053 0.077 -0.085 1.517 -1.052 3.088 0.212
C7 1.470 -0.146 1.304 0.065 -0.052 -0.006 -1.605 2.210 -0.113 0.109
C8 0.554 -0.975 2.280 -0.099 0.064 0.058 4.774 -2.707 -4.188 0.444
O9 -0.733 -0.808 2.360 0.004 0.011 0.122 -5.251 0.304 -4.738 0.298
H10 -1.667 2.881 -0.120 -0.120 0.074 -0.048 0.738 -3.110 -1.038 0.134
H11 -2.075 1.775 -1.360 0.122 -0.111 0.087 -3.146 0.442 -6.271 0.489
H12 -2.293 1.204 0.101 -0.101 0.038 -0.079 1.145 -0.833 0.513 0.094
H13 1.302 0.229 -2.695 0.006 0.032 0.111 2.789 3.222 -0.572 -0.028
H14 0.966 -1.371 -2.637 0.153 0.139 0.039 -0.728 0.332 -0.261 0.038
H15 -0.284 -0.280 -3.210 0.075 0.021 0.016 -2.797 0.546 -2.967 0.123
H16 1.252 0.937 1.499 0.194 0.008 0.043 0.135 -0.654 -0.436 -0.001
H17 2.549 -0.247 1.435 0.075 -0.099 -0.077 -0.351 -0.637 0.059 -0.016
H18 0.922 -2.000 1.971 0.024 0.070 0.019 -0.940 0.109 0.237 0.005
H19 0.976 -0.894 3.188 -0.033 -0.030 -0.051 1.535 0.821 3.390 0.124
H20 -1.156 -0.994 1.288 -0.066 0.084 -0.084 1.356 0.570 4.063 0.191

Sum of the work: 3.701 eV. Energy above the relaxed shape: 3.788 eV